Reaction thermochemistry, computed (isolated molecules, 298.15 K, ±0.019 to 0.04 eV)

reaction: heat of reaction (eV), ΔG (eV)
CC#C[SiH2]OCN + C = C#C[SiH2]OCN + CC: 0.365, 0.371
CC#C[SiH2]OCN + ClCl = CC#C[SiH2]OC(N)Cl + Cl: -1.482, -1.431
CC(=O)CO[SiH2][Si](C)(C)C + ClCl = C[Si](C)(C)[SiH2]OCC(=O)CCl + Cl: -1.049, -0.998
CC(=O)CO[SiH2][Si](C)(C)C + NO = CC(CO[SiH2][Si](C)(C)C)=NO + O: -0.442, -0.382
CC(=O)CO[SiH3] + C#N = CC(O)(C#N)CO[SiH3]: -0.542, -0.045
CC(=O)CO[SiH3] + [H][H] = CC(O)CO[SiH3]: -0.716, -0.328
CC(=O)C[SiH2]OCC(=O)O + C = CC=O + CC[SiH2]OCC(=O)O: 0.588, 0.457
CC(=O)C[SiH2]OCC(=O)O + ClCl = CC(=O)C[SiH2]OC(Cl)C(=O)O + Cl: -1.177, -1.162
CC(=O)C[SiH2]OCc1ccc([N+](=O)[O-])cc1 + CO = COC(C)(O)C[SiH2]OCc1ccc([N+](=O)[O-])cc1: -0.386, 0.221
CC(=O)C[SiH2]OCc1ccc([N+](=O)[O-])cc1 + ClCl = CC(=O)C[SiH2]OC(Cl)c1ccc([N+](=O)[O-])cc1 + Cl: -1.375, -1.368
CC(=O)OCO[SiH2]C1CCC1 + [H][H] = CCCC[SiH2]OCOC(C)=O: -1.504, -1.219
CC(=O)OCO[SiH2]C1CCC1 + C = CC + O=COCO[SiH2]C1CCC1: 0.515, 0.466